Computed deprotonation enthalpies of CC(=O)CNc1cccc(C#N)c1 (isolated molecules, 298.15 K, ±0.6 kcal/mol)

| ion formed | atom | deprotonation enthalpy (kcal/mol) |
| --- | --- | --- |
| CC(=O)C[N-]c1cccc(C#N)c1 | N | 346.7 |
| CC(=O)[CH-]Nc1cccc(C#N)c1 | C | 346.7 |
| [CH2-]C(=O)CNc1cccc(C#N)c1 | C | 350.2 |